Conformers (computed, gas phase, atoms numbered as in the SMILES, hydrogens last, ±0.1 kcal/mol)

**N#Cc1nnsc1C(=O)O**

| conformer | shape | energy above the lowest (kcal/mol) |
| --- | --- | --- |
| 1 | S6-C7-C8-O9 0°; C7-C8-O10-H11 -180° | 0.00 |
| 2 | S6-C7-C8-O9 0°; C7-C8-O10-H11 0° | 3.26 |

**N#Cc1nnsc1CCCc1ccc2ccccc2c1**

| conformer | shape | energy above the lowest (kcal/mol) |
| --- | --- | --- |
| 1 | S6-C7-C8-C9 57°; C7-C8-C9-C10 80°; C8-C9-C10-C11 -59°; C9-C10-C11-C12 -65° | 0.00 |
| 2 | S6-C7-C8-C9 52°; C7-C8-C9-C10 66°; C8-C9-C10-C11 66°; C9-C10-C11-C12 74° | 0.82 |
| 3 | S6-C7-C8-C9 49°; C7-C8-C9-C10 63°; C8-C9-C10-C11 61°; C9-C10-C11-C12 72° | 0.84 |
| 4 | S6-C7-C8-C9 50°; C7-C8-C9-C10 60°; C8-C9-C10-C11 56°; C9-C10-C11-C12 64° | 0.99 |
| 5 | S6-C7-C8-C9 -111°; C7-C8-C9-C10 62°; C8-C9-C10-C11 56°; C9-C10-C11-C12 58° | 0.99 |

**N#Cc1nnsc1S[C@@H](OC(F)(F)F)[C@@H]1CCS[C@@H]1/C=N/O**

| conformer | shape | energy above the lowest (kcal/mol) |
| --- | --- | --- |
| 1 | S6-C7-S8-C9 -118°; C7-S8-C9-O10 67°; S8-C9-O10-C11 -120°; C9-O10-C11-F12 63°; S8-C9-C15-C16 173°; hydrogen bond O22-H···N1 2.10 Å | 0.00 |
| 2 | S6-C7-S8-C9 -48°; C7-S8-C9-O10 124°; S8-C9-O10-C11 -97°; C9-O10-C11-F12 179°; S8-C9-C15-C16 -174° | 2.24 |
| 3 | S6-C7-S8-C9 -98°; C7-S8-C9-O10 -59°; S8-C9-O10-C11 -100°; C9-O10-C11-F12 57°; S8-C9-C15-C16 173° | 3.13 |
| 4 | S6-C7-S8-C9 129°; C7-S8-C9-O10 155°; S8-C9-O10-C11 -102°; C9-O10-C11-F12 -60°; S8-C9-C15-C16 -177° | 3.14 |
| 5 | S6-C7-S8-C9 54°; C7-S8-C9-O10 -65°; S8-C9-O10-C11 -91°; C9-O10-C11-F12 58°; S8-C9-C15-C16 -166°; hydrogen bond O22-H···N1 2.30 Å | 3.23 |

**N#Cc1nnsc1S[C@@H](OC(F)(F)F)[C@@H]1CCS[C@@H]1/C=N\O**

| conformer | shape | energy above the lowest (kcal/mol) |
| --- | --- | --- |
| 1 | S6-C7-S8-C9 42°; C7-S8-C9-O10 -68°; S8-C9-O10-C11 -95°; C9-O10-C11-F12 57°; S8-C9-C15-C16 168° | 0.00 |
| 2 | S6-C7-S8-C9 -92°; C7-S8-C9-O10 58°; S8-C9-O10-C11 -124°; C9-O10-C11-F12 -62°; S8-C9-C15-C16 -154°; hydrogen bond O22-H···N1 2.19 Å | 0.10 |
| 3 | S6-C7-S8-C9 80°; C7-S8-C9-O10 -56°; S8-C9-O10-C11 -101°; C9-O10-C11-F12 -63°; S8-C9-C15-C16 -167° | 0.99 |
| 4 | S6-C7-S8-C9 -145°; C7-S8-C9-O10 89°; S8-C9-O10-C11 -104°; C9-O10-C11-F12 -58°; S8-C9-C15-C16 175° | 1.55 |
| 5 | S6-C7-S8-C9 59°; C7-S8-C9-O10 94°; S8-C9-O10-C11 -103°; C9-O10-C11-F12 60°; S8-C9-C15-C16 -176° | 1.57 |